Calculated conformers (isolated molecules, atoms numbered as in the SMILES, hydrogens last, machine-learned potential, ±0.4 kJ/mol)

C=CCC[C@@H](CC=O)C(=O)O

conformer: shape | ΔE (kJ/mol)
- 1: C1-C2-C3-C4 -9°; C2-C3-C4-C5 -70°; C3-C4-C5-C6 175°; C4-C5-C6-C7 -73°; C5-C6-C7-O8 -7° | 0.00
- 2: C1-C2-C3-C4 -123°; C2-C3-C4-C5 57°; C3-C4-C5-C6 57°; C4-C5-C6-C7 66°; C5-C6-C7-O8 7° | 0.95
- 3: C1-C2-C3-C4 -130°; C2-C3-C4-C5 81°; C3-C4-C5-C6 -180°; C4-C5-C6-C7 -177°; C5-C6-C7-O8 -1° | 3.15
- 4: C1-C2-C3-C4 117°; C2-C3-C4-C5 179°; C3-C4-C5-C6 158°; C4-C5-C6-C7 70°; C5-C6-C7-O8 7° | 3.53
- 5: C1-C2-C3-C4 -122°; C2-C3-C4-C5 55°; C3-C4-C5-C6 64°; C4-C5-C6-C7 -160°; C5-C6-C7-O8 -6°; hydrogen bond O11-H···O8 1.84 Å | 4.57

C=CCC[C@@H](CC=O)C(=O)OC

- 1: C1-C2-C3-C4 114°; C2-C3-C4-C5 -67°; C3-C4-C5-C6 174°; C4-C5-C6-C7 -180°; C5-C6-C7-O8 -1° | 0.00
- 2: C1-C2-C3-C4 -118°; C2-C3-C4-C5 -175°; C3-C4-C5-C6 178°; C4-C5-C6-C7 -72°; C5-C6-C7-O8 -5° | 4.94

C=CCC[C@@H](CC=O)C(F)F

- 1: C1-C2-C3-C4 118°; C2-C3-C4-C5 175°; C3-C4-C5-C6 62°; C4-C5-C6-C7 -93°; C5-C6-C7-O8 -7° | 0.00
- 2: C1-C2-C3-C4 -119°; C2-C3-C4-C5 175°; C3-C4-C5-C6 58°; C4-C5-C6-C7 61°; C5-C6-C7-O8 7° | 0.77
- 3: C1-C2-C3-C4 119°; C2-C3-C4-C5 -64°; C3-C4-C5-C6 90°; C4-C5-C6-C7 -166°; C5-C6-C7-O8 0° | 0.86
- 4: C1-C2-C3-C4 115°; C2-C3-C4-C5 -63°; C3-C4-C5-C6 162°; C4-C5-C6-C7 65°; C5-C6-C7-O8 4° | 1.64
- 5: C1-C2-C3-C4 118°; C2-C3-C4-C5 178°; C3-C4-C5-C6 73°; C4-C5-C6-C7 -145°; C5-C6-C7-O8 15° | 3.89

C=CCC[C@@H](CC=O)c1ccc(N)cc1

- 1: C1-C2-C3-C4 121°; C2-C3-C4-C5 -63°; C3-C4-C5-C6 176°; C4-C5-C6-C7 -175°; C5-C6-C7-O8 118° | 0.00
- 2: C1-C2-C3-C4 -118°; C2-C3-C4-C5 -177°; C3-C4-C5-C6 174°; C4-C5-C6-C7 -72°; C5-C6-C7-O8 -6° | 0.36
- 3: C1-C2-C3-C4 117°; C2-C3-C4-C5 178°; C3-C4-C5-C6 173°; C4-C5-C6-C7 -72°; C5-C6-C7-O8 -7° | 0.81
- 4: C1-C2-C3-C4 118°; C2-C3-C4-C5 -180°; C3-C4-C5-C6 177°; C4-C5-C6-C7 -163°; C5-C6-C7-O8 12° | 1.33
- 5: C1-C2-C3-C4 -111°; C2-C3-C4-C5 -59°; C3-C4-C5-C6 -179°; C4-C5-C6-C7 -165°; C5-C6-C7-O8 12° | 2.00

C=CCC[C@@H](CC=O)c1cccs1

- 1: C1-C2-C3-C4 -118°; C2-C3-C4-C5 -177°; C3-C4-C5-C6 175°; C4-C5-C6-C7 -72°; C5-C6-C7-O8 -7° | 0.00
- 2: C1-C2-C3-C4 121°; C2-C3-C4-C5 -63°; C3-C4-C5-C6 177°; C4-C5-C6-C7 -177°; C5-C6-C7-O8 114° | 0.72
- 3: C1-C2-C3-C4 116°; C2-C3-C4-C5 178°; C3-C4-C5-C6 172°; C4-C5-C6-C7 -72°; C5-C6-C7-O8 -7° | 3.37
- 4: C1-C2-C3-C4 118°; C2-C3-C4-C5 -66°; C3-C4-C5-C6 174°; C4-C5-C6-C7 -65°; C5-C6-C7-O8 124° | 3.45
- 5: C1-C2-C3-C4 118°; C2-C3-C4-C5 180°; C3-C4-C5-C6 176°; C4-C5-C6-C7 -176°; C5-C6-C7-O8 -136° | 4.29

CC#C[C@@H](CC=O)CC(C)(C)C

- 1: C3-C4-C5-C6 -163°; C4-C5-C6-O7 6°; C3-C4-C8-C9 82°; C4-C8-C9-C10 66° | 0.00
- 2: C3-C4-C5-C6 66°; C4-C5-C6-O7 123°; C3-C4-C8-C9 81°; C4-C8-C9-C10 -177° | 4.35
- 3: C3-C4-C5-C6 -74°; C4-C5-C6-O7 -13°; C3-C4-C8-C9 142°; C4-C8-C9-C10 175° | 7.89
- 4: C3-C4-C5-C6 58°; C4-C5-C6-O7 -140°; C3-C4-C8-C9 83°; C4-C8-C9-C10 65° | 8.30
- 5: C3-C4-C5-C6 -163°; C4-C5-C6-O7 121°; C3-C4-C8-C9 83°; C4-C8-C9-C10 -56° | 10.61